Calculated reaction enthalpies from bond strengths (gas phase, 298.15 K, bond dissociation enthalpies in kcal/mol, ±0.4 kcal/mol):

NCC1C=C1 + bromine (BrBr) -> BrC1C=C1 + NCBr: ΔH -13.2 kcal/mol
  broken: C-C in NCC1C=C1 83.0, Br-Br in bromine (BrBr) 46.0
  formed: C-Br in BrC1C=C1 74.1, C-Br in NCBr 68.1